Calculated electron affinities of radicals (isolated molecules, 298.15 K, ±0.5 kcal/mol):

radical: anion, electron affinity (kcal/mol)
[CH2]S(=O)(=O)c1cnnc(OC)n1: [CH2-]S(=O)(=O)c1cnnc(OC)n1, 69.2